Conformers, calculated (gas phase, atoms numbered as in the SMILES, hydrogens last, ±0.4 kJ/mol)

CC(=O)[C@@H]1Cc2cnc(C(=O)Oc3ccnnn3)nc2C1:

conformer: shape, energy above the lowest (kJ/mol)
1: C1-C2-C4-C5 -176°; N8-C9-C10-O11 -147°; C9-C10-O12-C13 41°; C10-O12-C13-C14 -154°, 0.00
2: C1-C2-C4-C5 -165°; N8-C9-C10-O11 -28°; C9-C10-O12-C13 -42°; C10-O12-C13-C14 155°, 2.29
3: C1-C2-C4-C5 -177°; N8-C9-C10-O11 -156°; C9-C10-O12-C13 -177°; C10-O12-C13-C14 45°, 3.64
4: C1-C2-C4-C5 -176°; N8-C9-C10-O11 -18°; C9-C10-O12-C13 177°; C10-O12-C13-C14 -43°, 3.70
5: C1-C2-C4-C5 -175°; N8-C9-C10-O11 149°; C9-C10-O12-C13 -44°; C10-O12-C13-C14 155°, 3.77

COc1ccc(O)[nH]1:

1: C1-O2-C3-C4 0°; C5-C6-O7-H14 1°, 0.00
2: C1-O2-C3-C4 -178°; C5-C6-O7-H14 -1°, 18.29

15
COc1ccc(O)[nH]1 conformer 1, 0.00 kJ/mol
C -0.899 -2.159 1.224
O -1.348 -0.870 0.846
C -0.405 -0.149 0.205
C 0.888 -0.387 -0.159
C 1.355 0.809 -0.822
C 0.317 1.689 -0.815
O 0.148 2.955 -1.280
N -0.758 1.115 -0.194
H -0.612 -2.738 0.345
H -1.732 -2.639 1.727
H -0.048 -2.085 1.902
H 1.451 -1.286 0.014
H 2.331 0.975 -1.241
H 0.962 3.224 -1.708
H -1.651 1.547 -0.045

15
COc1ccc(O)[nH]1 conformer 2, 18.29 kJ/mol
C 0.268 1.431 -2.076
O 0.782 1.560 -0.767
C 0.419 0.594 0.111
C 0.741 0.491 1.430
C 0.124 -0.715 1.920
C -0.537 -1.272 0.868
O -1.294 -2.391 0.706
N -0.366 -0.487 -0.241
H 0.623 0.514 -2.553
H -0.824 1.449 -2.078
H 0.638 2.284 -2.634
H 1.343 1.187 1.983
H 0.171 -1.104 2.922
H -1.328 -2.849 1.547
H -0.758 -0.691 -1.139

C[C@@](C[N+](=O)[O-])(c1csc([C@@H](C=O)CO)c1C(F)F)C(F)F:

1: C1-C2-C3-N4 84°; C2-C3-N4-O5 99°; C1-C2-C7-C8 4°; S9-C10-C11-C12 -47°; C10-C11-C12-O13 126°; hydrogen bond O15-H···O13 2.19 Å, 0.00
2: C1-C2-C3-N4 71°; C2-C3-N4-O5 -54°; C1-C2-C7-C8 -143°; S9-C10-C11-C12 127°; C10-C11-C12-O13 129°; hydrogen bond O15-H···O13 2.20 Å, 2.03
3: C1-C2-C3-N4 56°; C2-C3-N4-O5 48°; C1-C2-C7-C8 15°; S9-C10-C11-C12 122°; C10-C11-C12-O13 137°; hydrogen bond O15-H···O13 2.22 Å, 4.76
4: C1-C2-C3-N4 73°; C2-C3-N4-O5 -87°; C1-C2-C7-C8 139°; S9-C10-C11-C12 -48°; C10-C11-C12-O13 126°; hydrogen bond O15-H···O13 2.19 Å, 10.90
5: C1-C2-C3-N4 69°; C2-C3-N4-O5 -57°; C1-C2-C7-C8 -142°; S9-C10-C11-C12 127°; C10-C11-C12-O13 128°, 12.23

C[C@@](C[N+](=O)[O-])(c1csc([C@H](C=O)CO)c1C(F)F)C(F)F:

1: C1-C2-C3-N4 -63°; C2-C3-N4-O5 78°; C1-C2-C7-C8 6°; S9-C10-C11-C12 81°; C10-C11-C12-O13 -125°; hydrogen bond O15-H···O13 2.19 Å, 0.00
2: C1-C2-C3-N4 169°; C2-C3-N4-O5 68°; C1-C2-C7-C8 136°; S9-C10-C11-C12 -129°; C10-C11-C12-O13 13°, 2.94
3: C1-C2-C3-N4 -175°; C2-C3-N4-O5 95°; C1-C2-C7-C8 112°; S9-C10-C11-C12 -116°; C10-C11-C12-O13 -123°, 3.29
4: C1-C2-C3-N4 -45°; C2-C3-N4-O5 110°; C1-C2-C7-C8 6°; S9-C10-C11-C12 52°; C10-C11-C12-O13 -155°, 4.79
5: C1-C2-C3-N4 -58°; C2-C3-N4-O5 -108°; C1-C2-C7-C8 135°; S9-C10-C11-C12 -126°; C10-C11-C12-O13 -131°; hydrogen bond O15-H···O13 2.21 Å, 6.63